## Calculated acidities (isolated molecules, 298.15 K, machine-learned potential, ±2 kJ/mol)

### O=C(O)C(C(=O)O)c1ccncc1

ion formed: atom | deprotonation enthalpy (kJ/mol)
O=C([O-])C(C(=O)O)c1ccncc1: O | 1307
O=C(O)[C-](C(=O)O)c1ccncc1: C | 1336

### CNC(C(CSc1ccccc1)c1cnc2c(c1)OCO2)N(C)C

C[N-]C(C(CSc1ccccc1)c1cnc2c(c1)OCO2)N(C)C: N | 1541

### C#CC1CCC(SC)CCN1

[C-]#CC1CCC(SC)CCN1: C | 1559
C#CC1CCC(SC)CC[N-]1: N | 1594

### CN(C)CC(=O)C=CCCl

CN(C)[CH-]C(=O)C=CCCl: C | 1476